# Isomers of C7H7BF2O2 (computed, gas phase, 298.15 K, from a machine-learned potential, ±2 kJ/mol)

isomer	enthalpy above the lowest of these (kJ/mol)
OB(OC(F)F)c1ccccc1	10.2
OB(O)c1cccc(C(F)F)c1	0.0